## Heats of reaction, calculated (isolated molecules, 298.15 K, ±0.6 kcal/mol)

reaction: type | reaction enthalpy (kcal/mol) | Gibbs energy of reaction (kcal/mol) | log10 K
ON=CCl + [H][H] -> ONCCl: hydrogenation of the C=N bond | -17.7 | -9.0 | 6.6
[SiH3]C1CC1C=CS + O -> OC(S)CC1CC1[SiH3]: addition of water to the C=C bond | -10.8 | 0.6 | -0.5
[SiH3]C1CC1C=CS + ClCl -> [SiH3]C1C(Cl)C1C=CS + Cl: chlorination of a saturated carbon | -28.3 | -27.5 | 20.2
[N-]=[N+]=NC1CC(S)CO1 + ClCl -> [N-]=[N+]=NC1CC(S)(Cl)CO1 + Cl: chlorination of a saturated carbon | -27.9 | -26.9 | 19.7
[N-]=[N+]=NC1CC(S)CO1 + ClCl -> [N-]=[N+]=NC1CC(S)C(Cl)O1 + Cl: chlorination of a saturated carbon | -33.1 | -32.1 | 23.5
Cc1cnncc1NO + ClCl -> Cc1cnnc(Cl)c1NO + Cl: chlorination of the aromatic ring | -28.5 | -27.8 | 20.4
Cc1cnncc1NO + ClCl -> ONc1cnncc1CCl + Cl: chlorination of a saturated carbon | -27.0 | -26.3 | 19.3